Distorted molecules: calculated positions (Å), displacements from the relaxed shape (Å), forces (eV/Å, ±0.009) and work on the way back, half of force times distance (eV); atoms in the order of the SMILES, hydrogens last

**O=C([SiH3])CC(=O)C1CC1**

19
positions, displacements, forces, work
O 2.500 0.196 -2.245 0.045 0.009 0.106 -1.458 -1.058 -0.223 0.049
C 1.345 -0.149 -1.950 0.004 -0.065 -0.008 1.998 2.585 1.200 0.085
Si 0.555 -1.776 -2.440 0.042 -0.052 0.073 -3.074 4.133 -5.078 0.357
C 0.629 0.854 -0.941 -0.011 -0.015 0.048 1.524 1.003 -3.222 0.093
C 0.078 0.077 0.145 0.074 -0.074 -0.033 -0.073 15.374 3.369 0.627
O -0.172 -0.979 0.101 -0.028 0.079 -0.059 -2.567 -14.820 -0.492 0.535
C -0.447 0.987 1.370 -0.017 0.013 0.044 0.109 -4.926 -1.778 0.072
C -0.399 0.288 2.668 -0.092 -0.047 -0.029 1.101 5.064 3.310 0.218
C -1.694 0.444 2.044 -0.045 -0.044 -0.042 0.002 1.603 0.948 0.055
H 0.803 -2.019 -3.978 -0.119 -0.135 -0.056 0.011 0.445 1.314 0.067
H 0.957 -2.840 -1.895 -0.081 0.004 -0.174 2.197 -5.010 3.172 0.375
H -0.934 -1.645 -2.366 0.022 -0.005 0.073 0.404 0.031 0.108 -0.008
H -0.145 1.454 -1.528 0.017 0.076 0.008 0.564 -0.935 0.989 0.027
H 1.394 1.605 -0.630 0.056 -0.030 0.020 -0.529 -0.670 -0.136 0.006
H -0.299 1.967 1.270 -0.028 -0.071 0.020 0.458 3.676 -0.141 0.138
H -0.112 0.949 3.572 -0.082 -0.038 0.063 -0.674 -1.135 -1.530 -0.001
H 0.108 -0.565 2.688 -0.014 0.090 -0.016 1.584 -3.689 -0.047 0.177
H -1.992 -0.525 1.758 0.123 -0.125 0.072 -1.394 -0.415 -0.808 0.089
H -2.273 1.236 2.573 0.037 -0.012 0.102 -0.185 -1.256 -0.954 0.045

Sum of the work: 3.006 eV. Energy above the relaxed shape: 2.879 eV

**O=C(O)Cc1cc(OC(F)(F)F)[nH]n1**

19
positions, displacements, forces, work
O 2.196 1.952 -0.336 0.000 0.000 0.000 -0.007 -0.021 -0.010 0.000
C 1.993 1.587 -1.462 0.000 0.000 0.000 0.014 0.026 0.038 0.000
O 2.682 2.064 -2.518 0.000 0.000 0.000 -0.008 -0.011 -0.023 0.000
C 0.946 0.600 -1.910 0.000 0.000 0.000 0.026 -0.010 -0.037 0.000
C 0.373 -0.219 -0.807 0.000 0.000 0.000 -0.020 -0.035 0.056 0.000
C -0.148 0.203 0.437 0.000 0.000 0.000 0.007 0.046 0.062 0.000
C -0.559 -0.966 1.017 0.000 0.000 0.000 0.192 0.176 -0.417 0.000
O -1.094 -1.260 2.244 0.000 0.000 0.000 -0.939 1.232 0.405 0.000
C -2.333 -0.755 2.481 0.000 0.000 0.000 0.066 1.367 0.086 0.000
F -2.719 -1.203 3.656 0.000 0.000 0.000 0.215 1.262 -0.767 0.000
F -2.338 0.971 2.513 -0.001 0.398 0.007 -0.015 -5.211 -0.119 1.037
F -3.210 -1.143 1.559 0.000 0.000 0.000 0.569 1.275 0.646 0.000
N -0.293 -1.976 0.168 0.000 0.000 0.000 -0.044 -0.094 0.080 0.000
N 0.292 -1.538 -0.960 0.000 0.000 0.000 -0.002 -0.001 -0.011 0.000
H 3.304 2.713 -2.166 0.000 0.000 0.000 0.003 0.003 0.004 0.000
H 0.168 1.185 -2.407 0.000 0.000 0.000 -0.014 0.003 0.001 0.000
H 1.372 -0.056 -2.667 0.000 0.000 0.000 -0.009 0.009 0.019 0.000
H -0.182 1.193 0.849 0.000 0.000 0.000 -0.046 -0.010 0.016 0.000
H -0.452 -2.955 0.315 0.000 0.000 0.000 0.012 -0.009 -0.028 0.000

Sum of the work: 1.037 eV. Energy above the relaxed shape: 1.539 eV

**CN(Cc1ccco1)[N+](=O)[O-]**

19
positions, displacements, forces, work
C -1.949 -0.762 -0.901 -0.048 -0.004 -0.008 2.635 -2.842 -1.331 0.052
N -0.682 -0.286 -1.594 0.012 -0.022 -0.051 0.356 2.210 1.915 0.071
C -0.089 1.017 -1.024 -0.008 0.066 -0.029 -1.166 -1.850 1.414 0.077
C 0.562 0.864 0.287 0.099 0.088 -0.090 -0.962 -0.497 4.743 0.283
C 1.799 0.552 0.926 0.122 0.145 0.071 -2.481 -0.066 -5.196 0.341
C 1.562 0.428 2.229 0.015 0.076 -0.051 -0.670 -0.920 7.722 0.237
C 0.178 0.705 2.583 -0.088 0.014 0.029 6.773 -0.909 -6.318 0.396
O -0.412 0.915 1.427 0.006 -0.037 0.019 -0.175 0.904 -3.171 0.047
N 0.308 -1.208 -1.657 0.092 0.049 0.206 -0.102 -4.426 -6.092 0.741
O 1.506 -0.920 -2.039 0.147 -0.012 0.076 -2.977 -0.074 2.372 0.128
O -0.232 -2.394 -1.993 -0.023 0.005 -0.080 2.277 2.766 2.261 0.110
H -2.508 0.091 -0.758 0.024 -0.015 -0.046 -1.422 1.476 0.265 0.034
H -1.568 -1.195 0.012 0.113 0.056 -0.043 -0.498 0.036 0.640 0.041
H -2.405 -1.627 -1.475 0.004 -0.175 0.076 0.411 1.603 0.439 0.123
H 0.704 1.261 -1.633 0.001 -0.004 0.040 1.094 1.007 -1.985 0.041
H -0.911 1.712 -0.922 -0.045 0.008 0.072 0.080 0.265 -0.450 0.017
H 2.546 0.135 0.273 0.001 -0.054 0.013 0.744 0.431 0.417 0.009
H 2.302 0.067 3.059 -0.005 -0.032 0.061 -1.334 0.904 -1.918 0.070
H -0.395 0.702 3.370 -0.104 -0.093 -0.096 -2.585 -0.019 4.273 0.070

Sum of the work: 2.886 eV. Energy above the relaxed shape: 2.993 eV

**COC(=O)[C@@H]1C[C@H]2CCC[C@@H]1C2**

28
positions, displacements, forces, work
C -0.257 -1.779 -3.770 0.017 0.023 -0.038 3.305 -1.541 2.644 0.040
O -0.602 -1.500 -2.326 -0.020 0.042 0.034 -0.043 -2.111 -2.576 0.088
C -0.395 -0.261 -2.043 -0.076 0.023 -0.083 1.489 1.266 3.127 0.172
O 0.087 0.539 -2.778 -0.028 -0.022 -0.074 0.073 1.386 -1.411 -0.036
C -0.511 -0.026 -0.530 0.065 0.094 -0.045 -3.178 -7.595 0.901 0.481
C -0.760 1.234 0.018 0.037 -0.123 0.102 -0.350 9.183 -3.137 0.731
C 0.451 1.758 0.930 0.126 0.070 0.014 -4.243 -5.313 1.125 0.445
C -0.038 1.173 2.375 0.026 -0.144 0.026 1.885 10.451 1.082 0.714
C -0.631 -0.064 2.473 -0.056 0.058 0.039 -0.596 -6.624 0.438 0.167
C 0.317 -1.135 1.668 -0.009 -0.038 -0.007 -1.895 -0.694 2.248 -0.014
C 0.658 -0.650 0.303 -0.039 -0.091 0.011 0.764 3.298 -0.209 0.166
C 1.398 0.701 0.462 -0.051 -0.064 0.017 2.419 0.985 0.960 0.085
H -0.499 -2.818 -3.861 0.030 0.025 0.035 0.056 -0.541 -0.024 0.006
H 0.905 -1.627 -3.986 0.123 0.004 -0.064 -2.758 0.003 0.567 0.188
H -0.895 -1.248 -4.357 -0.035 -0.093 0.024 -1.312 1.857 -1.708 0.084
H -1.367 -0.820 -0.165 0.049 -0.056 0.060 1.253 1.842 -1.200 0.057
H -1.757 1.628 0.285 0.031 0.115 -0.057 0.326 -1.092 0.446 0.070
H -0.689 2.040 -1.063 0.016 0.056 -0.094 0.093 -1.975 2.704 0.182
H 0.654 2.804 0.933 0.051 0.063 0.064 0.348 0.361 -0.117 -0.017
H 0.877 1.413 3.123 0.065 -0.025 0.130 -1.959 -1.022 -1.432 0.144
H -0.840 2.079 2.672 -0.010 0.078 -0.049 1.750 -2.232 -0.220 0.090
H -0.665 -0.383 3.584 0.007 0.048 0.108 -0.216 0.272 -1.791 0.091
H -1.652 -0.220 2.022 -0.071 -0.054 0.012 0.934 0.653 0.549 0.047
H -0.236 -2.107 1.683 -0.066 -0.042 0.103 0.257 0.637 -0.379 0.041
H 1.227 -1.362 2.261 -0.023 -0.099 0.025 -0.286 0.491 -0.417 0.026
H 1.253 -1.368 -0.187 -0.011 -0.057 0.071 0.576 -0.759 -0.948 0.015
H 1.834 1.103 -0.413 -0.007 0.005 0.105 0.514 -0.297 -1.573 0.085
H 2.188 0.765 1.190 -0.086 0.069 0.035 0.795 -0.888 0.357 0.059

Sum of the work: 4.208 eV. Energy above the relaxed shape: 4.455 eV